Proton affinities, calculated (gas phase, 298.15 K, machine-learned potential, ±2 kJ/mol):

N#CC1CC(F)CO1:

ion formed: atom; proton affinity (kJ/mol)
[NH+]#CC1CC(F)CO1: N; 795.9
N#CC1CC(F)C[OH+]1: O; 741.4

C#CCCOC(=O)OCc1ccncc1:

C#CCCOC(=O)OCc1cc[nH+]cc1: N; 949.4
C#CCCOC(=[OH+])OCc1ccncc1: O; 836.7
C#CCC[OH+]C(=O)OCc1ccncc1: O; 763.1
C#CCCOC(=O)[OH+]Cc1ccncc1: O; 757.1

CNC1CCCNCC1:

CNC1CCC[NH2+]CC1: N; 1006.1
C[NH2+]C1CCCNCC1: N; 969.9